Geometry of OCc1ccc2nc(S)[nH]c2c1, C8H8N2OS (calculated, isolated molecules, Å, at the energy minimum):

Rotational constants (GHz): 2.467, 0.402, 0.350

20
OCc1ccc2nc(S)[nH]c2c1 C8H8N2OS
S 0.25 4.29 -1.95
C -0.48 -1.70 -0.51
C 0.07 2.63 -1.43
H 1.79 -2.13 2.27
H -0.11 4.00 -3.20
C -0.11 -2.28 1.91
H -0.80 -1.13 -2.57
H 0.40 0.37 2.05
C -0.55 -0.81 -1.57
O 0.98 -2.09 2.80
H -1.00 -2.19 2.54
N 0.28 2.30 -0.11
H -0.11 -3.30 1.50
C -0.15 -1.28 0.79
H 0.53 2.93 0.63
C 0.07 0.94 -0.01
N -0.25 1.62 -2.18
C 0.14 0.05 1.06
H -0.68 -2.74 -0.68
C -0.27 0.53 -1.32